## Conformers, calculated (isolated molecules, atoms numbered as in the SMILES, hydrogens last, ±0.1 kcal/mol)

### C#CO[C@@H](Sc1cc(OCC)cnn1)N(C)C

| conformer | shape | energy above the lowest (kcal/mol) |
| --- | --- | --- |
| 1 | C2-O3-C4-S5 79°; O3-C4-S5-C6 -162°; C4-S5-C6-C7 -167°; C7-C8-O9-C10 179°; C8-O9-C10-C11 -179° | 0.00 |
| 2 | C2-O3-C4-S5 167°; O3-C4-S5-C6 -78°; C4-S5-C6-C7 156°; C7-C8-O9-C10 -178°; C8-O9-C10-C11 178° | 0.45 |
| 3 | C2-O3-C4-S5 168°; O3-C4-S5-C6 -81°; C4-S5-C6-C7 163°; C7-C8-O9-C10 2°; C8-O9-C10-C11 80° | 0.48 |
| 4 | C2-O3-C4-S5 142°; O3-C4-S5-C6 -64°; C4-S5-C6-C7 156°; C7-C8-O9-C10 -179°; C8-O9-C10-C11 179° | 0.62 |
| 5 | C2-O3-C4-S5 -42°; O3-C4-S5-C6 -60°; C4-S5-C6-C7 152°; C7-C8-O9-C10 2°; C8-O9-C10-C11 79° | 0.97 |

### O=C[C@@H](CC(=O)O)CC(F)F

| conformer | shape | energy above the lowest (kcal/mol) |
| --- | --- | --- |
| 1 | O1-C2-C3-C4 18°; C2-C3-C4-C5 64°; C3-C4-C5-O6 10°; C4-C5-O7-H16 -180°; C2-C3-C8-C9 93° | 0.00 |
| 2 | O1-C2-C3-C4 11°; C2-C3-C4-C5 63°; C3-C4-C5-O6 13°; C4-C5-O7-H16 -180°; C2-C3-C8-C9 173° | 0.04 |
| 3 | O1-C2-C3-C4 6°; C2-C3-C4-C5 -71°; C3-C4-C5-O6 -23°; C4-C5-O7-H16 179°; C2-C3-C8-C9 -69° | 0.17 |
| 4 | O1-C2-C3-C4 -136°; C2-C3-C4-C5 72°; C3-C4-C5-O6 115°; C4-C5-O7-H16 178°; C2-C3-C8-C9 70° | 0.38 |
| 5 | O1-C2-C3-C4 -9°; C2-C3-C4-C5 80°; C3-C4-C5-O6 103°; C4-C5-O7-H16 4°; C2-C3-C8-C9 175°; hydrogen bond O7-H···O1 1.88 Å | 0.53 |

### COCC(C)(C)[C@@H](C(=O)c1nnnn1C(C)=O)[C@H](C)C=O

| conformer | shape | energy above the lowest (kcal/mol) |
| --- | --- | --- |
| 1 | C1-O2-C3-C4 171°; O2-C3-C4-C5 177°; C3-C4-C7-C8 72°; C4-C7-C8-O9 81°; C7-C8-C10-N11 -33° | 0.00 |
| 2 | C1-O2-C3-C4 174°; O2-C3-C4-C5 59°; C3-C4-C7-C8 56°; C4-C7-C8-O9 73°; C7-C8-C10-N11 28° | 0.09 |
| 3 | C1-O2-C3-C4 180°; O2-C3-C4-C5 61°; C3-C4-C7-C8 65°; C4-C7-C8-O9 61°; C7-C8-C10-N11 52° | 1.39 |
| 4 | C1-O2-C3-C4 -179°; O2-C3-C4-C5 56°; C3-C4-C7-C8 -74°; C4-C7-C8-O9 29°; C7-C8-C10-N11 40° | 2.21 |
| 5 | C1-O2-C3-C4 171°; O2-C3-C4-C5 66°; C3-C4-C7-C8 75°; C4-C7-C8-O9 76°; C7-C8-C10-N11 158° | 2.94 |

### COCCOC(=N)CP(C)C

| conformer | shape | energy above the lowest (kcal/mol) |
| --- | --- | --- |
| 1 | C1-O2-C3-C4 178°; O2-C3-C4-O5 -70°; C3-C4-O5-C6 174°; C4-O5-C6-N7 4°; O5-C6-C8-P9 89° | 0.00 |
| 2 | C1-O2-C3-C4 -178°; O2-C3-C4-O5 72°; C3-C4-O5-C6 -177°; C4-O5-C6-N7 0°; O5-C6-C8-P9 -144° | 1.45 |
| 3 | C1-O2-C3-C4 176°; O2-C3-C4-O5 -71°; C3-C4-O5-C6 -177°; C4-O5-C6-N7 2°; O5-C6-C8-P9 85° | 1.92 |
| 4 | C1-O2-C3-C4 -85°; O2-C3-C4-O5 74°; C3-C4-O5-C6 179°; C4-O5-C6-N7 -1°; O5-C6-C8-P9 148° | 2.34 |
| 5 | C1-O2-C3-C4 73°; O2-C3-C4-O5 65°; C3-C4-O5-C6 -178°; C4-O5-C6-N7 -2°; O5-C6-C8-P9 145° | 2.57 |

### CC[C@@H]1CC[C@@H]1[C@H]1CO1

| conformer | shape | energy above the lowest (kcal/mol) |
| --- | --- | --- |
| 1 | C1-C2-C3-C4 178°; C5-C6-C7-C8 105° | 0.00 |
| 2 | C1-C2-C3-C4 -68°; C5-C6-C7-C8 109° | 0.31 |
| 3 | C1-C2-C3-C4 179°; C5-C6-C7-C8 -16° | 0.90 |
| 4 | C1-C2-C3-C4 -76°; C5-C6-C7-C8 -20° | 1.40 |
| 5 | C1-C2-C3-C4 179°; C5-C6-C7-C8 -25° | 1.81 |

### CC[C@@H]1CC[C@H]1[C@H]1CO1

| conformer | shape | energy above the lowest (kcal/mol) |
| --- | --- | --- |
| 1 | C1-C2-C3-C4 -68°; C5-C6-C7-C8 -29° | 0.00 |
| 2 | C1-C2-C3-C4 173°; C5-C6-C7-C8 -27° | 0.03 |
| 3 | C1-C2-C3-C4 176°; C5-C6-C7-C8 -148° | 0.73 |
| 4 | C1-C2-C3-C4 -67°; C5-C6-C7-C8 85° | 1.28 |
| 5 | C1-C2-C3-C4 176°; C5-C6-C7-C8 77° | 1.59 |